Heats of reaction (computed, gas phase, 298.15 K, from a machine-learned potential, ±0.7 kcal/mol)

{"reaction": "Clc1cnccc1-c1ccccc1 + O[N+](=O)[O-] (nitric acid) = O=[N+]([O-])c1ccc(-c2ccncc2Cl)cc1 + O (water)", "type": "nitration of the aromatic ring with nitric acid", "heat_of_reaction_kcal_per_mol": -29.8, "delta_g_kcal_per_mol": -28.3}
{"reaction": "Clc1cnccc1-c1ccccc1 + ClCl (chlorine) = Clc1cccc(-c2ccncc2Cl)c1 + Cl (hydrogen chloride)", "type": "chlorination of the aromatic ring", "heat_of_reaction_kcal_per_mol": -29.1, "delta_g_kcal_per_mol": -28.4}
{"reaction": "NC1CCC(C2CC2)CC1 + ClCl (chlorine) = NC1(Cl)CCC(C2CC2)CC1 + Cl (hydrogen chloride)", "type": "chlorination of a saturated carbon", "heat_of_reaction_kcal_per_mol": -37.9, "delta_g_kcal_per_mol": -36.9}
{"reaction": "NC1CCC(C2CC2)CC1 + [H][H] (hydrogen) = CCCC1CCC(N)CC1", "type": "opening of the three-membered ring with hydrogen", "heat_of_reaction_kcal_per_mol": -36.6, "delta_g_kcal_per_mol": -29.2}
{"reaction": "NC(=O)COc1cccc([N+](=O)[O-])c1 + 3 [H][H] (hydrogen) = NC(=O)COc1cccc(N)c1 + 2 O (water)", "type": "reduction of the nitro group with hydrogen", "heat_of_reaction_kcal_per_mol": -110.4, "delta_g_kcal_per_mol": -106.9}
{"reaction": "NC(=O)COc1cccc([N+](=O)[O-])c1 + ClCl (chlorine) = NC(=O)COc1cc(Cl)cc([N+](=O)[O-])c1 + Cl (hydrogen chloride)", "type": "chlorination of the aromatic ring", "heat_of_reaction_kcal_per_mol": -27.6, "delta_g_kcal_per_mol": -27.1}
{"reaction": "N#CC(CB(O)O)c1ccccc1 + ClCl (chlorine) = N#CC(CB(O)O)c1ccccc1Cl + Cl (hydrogen chloride)", "type": "chlorination of the aromatic ring", "heat_of_reaction_kcal_per_mol": -29.4, "delta_g_kcal_per_mol": -28.6}
{"reaction": "N#CC(CB(O)O)c1ccccc1 + O (water) = NC(=O)C(CB(O)O)c1ccccc1", "type": "addition of water to the C≡N bond", "heat_of_reaction_kcal_per_mol": -21.2, "delta_g_kcal_per_mol": -9.4}
{"reaction": "CC(N)C(=O)OCCl + O (water) = CC(N)C(=O)O (alanine) + OCCl", "type": "hydrolysis of the C(=O)-O bond", "heat_of_reaction_kcal_per_mol": 1.0, "delta_g_kcal_per_mol": -0.4}
{"reaction": "CC(N)C(=O)OCCl + ClCl (chlorine) = NC(CCl)C(=O)OCCl + Cl (hydrogen chloride)", "type": "chlorination of a saturated carbon", "heat_of_reaction_kcal_per_mol": -26.4, "delta_g_kcal_per_mol": -25.7}
{"reaction": "OOc1ccccn1 (2-hydroperoxypyridine) + O[N+](=O)[O-] (nitric acid) = O=[N+]([O-])c1cccnc1OO + O (water)", "type": "nitration of the aromatic ring with nitric acid", "heat_of_reaction_kcal_per_mol": -21.8, "delta_g_kcal_per_mol": -20.4}
{"reaction": "OOc1ccccn1 (2-hydroperoxypyridine) + ClCl (chlorine) = OOc1ccc(Cl)cn1 + Cl (hydrogen chloride)", "type": "chlorination of the aromatic ring", "heat_of_reaction_kcal_per_mol": -27.1, "delta_g_kcal_per_mol": -26.7}
{"reaction": "FC(F)(F)c1c[nH]c2ccccc12 + ClCl (chlorine) = FC(F)(F)c1c[nH]c2ccc(Cl)cc12 + Cl (hydrogen chloride)", "type": "chlorination of the aromatic ring", "heat_of_reaction_kcal_per_mol": -28.8, "delta_g_kcal_per_mol": -28.3}
{"reaction": "FC(F)(F)c1c[nH]c2ccccc12 + ClCl (chlorine) = FC(F)(F)c1c[nH]c2cc(Cl)ccc12 + Cl (hydrogen chloride)", "type": "chlorination of the aromatic ring", "heat_of_reaction_kcal_per_mol": -29.0, "delta_g_kcal_per_mol": -28.5}
{"reaction": "C#Cc1ccc2nc(O)[nH]c2c1 + C (methane) = C#C (acetylene) + Cc1ccc2nc(O)[nH]c2c1", "type": "exchange of groups with methane", "heat_of_reaction_kcal_per_mol": 8.8, "delta_g_kcal_per_mol": 8.1}
{"reaction": "C#Cc1ccc2nc(O)[nH]c2c1 + ClCl (chlorine) = C#Cc1ccc2nc(O)[nH]c2c1Cl + Cl (hydrogen chloride)", "type": "chlorination of the aromatic ring", "heat_of_reaction_kcal_per_mol": -28.8, "delta_g_kcal_per_mol": -28.3}
{"reaction": "CCC(=O)C=CCC(C)(C)C + Br (hydrogen bromide) = CCC(=O)CC(Br)CC(C)(C)C", "type": "addition of hydrogen bromide to the C=C bond", "heat_of_reaction_kcal_per_mol": -13.8, "delta_g_kcal_per_mol": -2.5}
{"reaction": "CCC(=O)C=CCC(C)(C)C + ClCl (chlorine) = CCC(=O)C=CCC(C)(C)CCl + Cl (hydrogen chloride)", "type": "chlorination of a saturated carbon", "heat_of_reaction_kcal_per_mol": -28.0, "delta_g_kcal_per_mol": -27.0}
{"reaction": "CC(=O)NC1CCN(C(C)C)CC1 + O (water) = CC(=O)O (acetic acid) + CC(C)N1CCC(N)CC1", "type": "hydrolysis of the C(=O)-N bond", "heat_of_reaction_kcal_per_mol": 5.9, "delta_g_kcal_per_mol": 4.7}
{"reaction": "CC(=O)NC1CCN(C(C)C)CC1 + ClCl (chlorine) = CC(C)N1CCC(NC(=O)CCl)CC1 + Cl (hydrogen chloride)", "type": "chlorination of a saturated carbon", "heat_of_reaction_kcal_per_mol": -27.2, "delta_g_kcal_per_mol": -25.8}
{"reaction": "COC(=O)c1cocn1 + O[N+](=O)[O-] (nitric acid) = COC(=O)c1ncoc1[N+](=O)[O-] + O (water)", "type": "nitration of the aromatic ring with nitric acid", "heat_of_reaction_kcal_per_mol": -16.2, "delta_g_kcal_per_mol": -14.9}
{"reaction": "COC(=O)c1cocn1 + C (methane) = COC=O (methyl formate) + Cc1cocn1", "type": "exchange of groups with methane", "heat_of_reaction_kcal_per_mol": 5.5, "delta_g_kcal_per_mol": 3.4}